## Calculated reaction enthalpies from bond strengths (gas phase, 298.15 K, bond dissociation enthalpies in kJ/mol, ±2 kJ/mol)

CC(N)CCc1ccccc1 + hydrogen chloride, Cl → CC(N)CCc1cccc(Cl)c1 + hydrogen, [H][H]: ΔH 60 kJ/mol
  broken: C-H in CC(N)CCc1ccccc1 470, Cl-H in hydrogen chloride, Cl 431
  formed: C-Cl in CC(N)CCc1cccc(Cl)c1 406, H-H in hydrogen, [H][H] 435

OCOC(F)(F)F + methane, C → CC(O)OC(F)(F)F + hydrogen, [H][H]: ΔH 27 kJ/mol
  broken: C-H in OCOC(F)(F)F 413, C-H in methane, C 438
  formed: C-C in CC(O)OC(F)(F)F 389, H-H in hydrogen, [H][H] 435

CC(C)(C)c1cccc(C(=O)NCC(N)=O)c1 + chlorine, ClCl → CC(C)(C)c1cccc(C(=O)NCC(N)=O)c1Cl + hydrogen chloride, Cl: ΔH -90 kJ/mol
  broken: C-H in CC(C)(C)c1cccc(C(=O)NCC(N)=O)c1 458, Cl-Cl in chlorine, ClCl 242
  formed: C-Cl in CC(C)(C)c1cccc(C(=O)NCC(N)=O)c1Cl 359, H-Cl in hydrogen chloride, Cl 431